Vibrations (calculated, gas phase, harmonic)

CC(C)(C)[C@@H]1O[C@@H]1c1cccs1, C10H14OS

Frequencies (harmonic, cm-1): 48, 60, 74, 143, 200, 235, 243, 260, 274, 308, 332, 363, 397, 400, 480, 519, 554, 569, 649, 705, 711, 763, 789, 848, 865, 869, 891, 920, 951, 958, 965, 980, 1044, 1052, 1058, 1092, 1109, 1150, 1188, 1241, 1254, 1262, 1279, 1339, 1386, 1399, 1402, 1406, 1428, 1467, 1486, 1492, 1492, 1495, 1510, 1513, 1530, 1589, 3025, 3028, 3039, 3084, 3100, 3105, 3108, 3108, 3111, 3115, 3135, 3217, 3231, 3256
Zero-point energy: 136.7 kcal/mol
Entropy at 298.15 K (vibrations below 60 cm^-1 counted as 60): 454.4 J/(mol K)
Rotational constants (GHz): 1.544, 0.557, 0.523

CC(C)(C)[C@@H]1O[C@H]1c1ccncc1, C11H15NO

Frequencies (harmonic, cm-1): 36, 63, 73, 114, 202, 230, 230, 254, 269, 290, 323, 353, 385, 396, 410, 464, 523, 566, 623, 675, 748, 775, 831, 838, 884, 890, 929, 951, 955, 964, 965, 982, 1005, 1008, 1048, 1052, 1087, 1102, 1122, 1152, 1226, 1241, 1246, 1254, 1267, 1281, 1319, 1349, 1374, 1401, 1402, 1427, 1441, 1485, 1488, 1492, 1497, 1511, 1513, 1530, 1535, 1613, 1651, 3026, 3029, 3036, 3091, 3102, 3106, 3107, 3111, 3114, 3121, 3150, 3172, 3176, 3191, 3206
Zero-point energy: 150.2 kcal/mol
Entropy at 298.15 K (vibrations below 60 cm^-1 counted as 60): 461.7 J/(mol K)
Rotational constants (GHz): 2.021, 0.394, 0.376

CC(C)[C@@H]1O[C@H]1C(=O)O, C6H10O3

Frequencies (harmonic, cm-1): 61, 100, 105, 165, 223, 245, 276, 301, 353, 435, 494, 511, 661, 709, 735, 834, 885, 916, 923, 938, 980, 985, 1084, 1131, 1169, 1193, 1220, 1230, 1255, 1314, 1344, 1364, 1403, 1409, 1426, 1487, 1496, 1500, 1514, 1525, 1852, 3034, 3036, 3046, 3108, 3111, 3116, 3123, 3126, 3184, 3678
Zero-point energy: 99.1 kcal/mol
Entropy at 298.15 K (vibrations below 60 cm^-1 counted as 60): 401.0 J/(mol K)
Rotational constants (GHz): 3.335, 0.919, 0.789

CC(C)[C@@H]1O[C@H]1CC#N, C7H11NO

Frequencies (harmonic, cm-1): 41, 75, 101, 166, 212, 223, 264, 298, 352, 368, 411, 453, 512, 539, 832, 835, 898, 934, 948, 967, 982, 987, 1070, 1108, 1142, 1164, 1194, 1220, 1238, 1278, 1315, 1329, 1350, 1400, 1408, 1424, 1477, 1495, 1499, 1507, 1514, 1533, 2299, 3032, 3033, 3040, 3069, 3099, 3105, 3110, 3118, 3120, 3125, 3137
Zero-point energy: 106.3 kcal/mol
Entropy at 298.15 K (vibrations below 60 cm^-1 counted as 60): 410.3 J/(mol K)
Rotational constants (GHz): 2.895, 0.920, 0.735